**Electron affinities of radicals (computed, isolated molecules, 298.15 K, machine-learned potential, ±1.9 kJ/mol)**

radical: anion | electron affinity (kJ/mol)
- C=C(C)C(CO)=N[O]: C=C(C)C(CO)=N[O-] | 215.8